Bond dissociation enthalpy by substituent (calculated, gas phase, 298.15 K, from a machine-learned potential, ±0.03 eV)

{"substituent": "dimethylamino", "molecule": "CN(C)c1cccc(NCC(=O)O)c1", "product": "CN(C)c1cccc(N[CH]C(=O)O)c1 + [H]", "bond_dissociation_enthalpy_ev": 3.365}
{"substituent": "tert-butyl", "molecule": "CC(C)(C)c1cccc(NCC(=O)O)c1", "product": "CC(C)(C)c1cccc(N[CH]C(=O)O)c1 + [H]", "bond_dissociation_enthalpy_ev": 3.382}
{"substituent": "amino", "molecule": "Nc1cccc(NCC(=O)O)c1", "product": "Nc1cccc(N[CH]C(=O)O)c1 + [H]", "bond_dissociation_enthalpy_ev": 3.384}
{"substituent": "aminomethyl", "molecule": "NCc1cccc(NCC(=O)O)c1", "product": "NCc1cccc(N[CH]C(=O)O)c1 + [H]", "bond_dissociation_enthalpy_ev": 3.385}
{"substituent": "ethyl", "molecule": "CCc1cccc(NCC(=O)O)c1", "product": "CCc1cccc(N[CH]C(=O)O)c1 + [H]", "bond_dissociation_enthalpy_ev": 3.385}
{"substituent": "isopropyl", "molecule": "CC(C)c1cccc(NCC(=O)O)c1", "product": "CC(C)c1cccc(N[CH]C(=O)O)c1 + [H]", "bond_dissociation_enthalpy_ev": 3.386}
{"substituent": "cyclopropyl", "molecule": "O=C(O)CNc1cccc(C2CC2)c1", "product": "O=C(O)[CH]Nc1cccc(C2CC2)c1 + [H]", "bond_dissociation_enthalpy_ev": 3.386}
{"substituent": "methyl", "molecule": "Cc1cccc(NCC(=O)O)c1", "product": "Cc1cccc(N[CH]C(=O)O)c1 + [H]", "bond_dissociation_enthalpy_ev": 3.388}
{"substituent": "H", "molecule": "O=C(O)CNc1ccccc1", "product": "O=C(O)[CH]Nc1ccccc1 + [H]", "bond_dissociation_enthalpy_ev": 3.395}
{"substituent": "phenyl", "molecule": "O=C(O)CNc1cccc(-c2ccccc2)c1", "product": "O=C(O)[CH]Nc1cccc(-c2ccccc2)c1 + [H]", "bond_dissociation_enthalpy_ev": 3.396}
{"substituent": "methoxy", "molecule": "COc1cccc(NCC(=O)O)c1", "product": "COc1cccc(N[CH]C(=O)O)c1 + [H]", "bond_dissociation_enthalpy_ev": 3.401}
{"substituent": "vinyl", "molecule": "C=Cc1cccc(NCC(=O)O)c1", "product": "C=Cc1cccc(N[CH]C(=O)O)c1 + [H]", "bond_dissociation_enthalpy_ev": 3.401}
{"substituent": "hydroxymethyl", "molecule": "O=C(O)CNc1cccc(CO)c1", "product": "O=C(O)[CH]Nc1cccc(CO)c1 + [H]", "bond_dissociation_enthalpy_ev": 3.403}
{"substituent": "benzyl", "molecule": "O=C(O)CNc1cccc(Cc2ccccc2)c1", "product": "O=C(O)[CH]Nc1cccc(Cc2ccccc2)c1 + [H]", "bond_dissociation_enthalpy_ev": 3.407}
{"substituent": "hydroxy", "molecule": "O=C(O)CNc1cccc(O)c1", "product": "O=C(O)[CH]Nc1cccc(O)c1 + [H]", "bond_dissociation_enthalpy_ev": 3.407}
{"substituent": "methylthio", "molecule": "CSc1cccc(NCC(=O)O)c1", "product": "CSc1cccc(N[CH]C(=O)O)c1 + [H]", "bond_dissociation_enthalpy_ev": 3.408}
{"substituent": "mercapto", "molecule": "O=C(O)CNc1cccc(S)c1", "product": "O=C(O)[CH]Nc1cccc(S)c1 + [H]", "bond_dissociation_enthalpy_ev": 3.419}
{"substituent": "ethynyl", "molecule": "C#Cc1cccc(NCC(=O)O)c1", "product": "C#Cc1cccc(N[CH]C(=O)O)c1 + [H]", "bond_dissociation_enthalpy_ev": 3.420}
{"substituent": "carboxy", "molecule": "O=C(O)CNc1cccc(C(=O)O)c1", "product": "O=C(O)[CH]Nc1cccc(C(=O)O)c1 + [H]", "bond_dissociation_enthalpy_ev": 3.423}
{"substituent": "acetoxy", "molecule": "CC(=O)Oc1cccc(NCC(=O)O)c1", "product": "CC(=O)Oc1cccc(N[CH]C(=O)O)c1 + [H]", "bond_dissociation_enthalpy_ev": 3.423}
{"substituent": "acetamido", "molecule": "CC(=O)Nc1cccc(NCC(=O)O)c1", "product": "CC(=O)Nc1cccc(N[CH]C(=O)O)c1 + [H]", "bond_dissociation_enthalpy_ev": 3.424}
{"substituent": "fluoro", "molecule": "O=C(O)CNc1cccc(F)c1", "product": "O=C(O)[CH]Nc1cccc(F)c1 + [H]", "bond_dissociation_enthalpy_ev": 3.426}
{"substituent": "methoxycarbonyl", "molecule": "COC(=O)c1cccc(NCC(=O)O)c1", "product": "COC(=O)c1cccc(N[CH]C(=O)O)c1 + [H]", "bond_dissociation_enthalpy_ev": 3.427}
{"substituent": "chloro", "molecule": "O=C(O)CNc1cccc(Cl)c1", "product": "O=C(O)[CH]Nc1cccc(Cl)c1 + [H]", "bond_dissociation_enthalpy_ev": 3.431}
{"substituent": "carbamoyl", "molecule": "NC(=O)c1cccc(NCC(=O)O)c1", "product": "NC(=O)c1cccc(N[CH]C(=O)O)c1 + [H]", "bond_dissociation_enthalpy_ev": 3.432}
{"substituent": "acetyl", "molecule": "CC(=O)c1cccc(NCC(=O)O)c1", "product": "CC(=O)c1cccc(N[CH]C(=O)O)c1 + [H]", "bond_dissociation_enthalpy_ev": 3.434}
{"substituent": "bromo", "molecule": "O=C(O)CNc1cccc(Br)c1", "product": "O=C(O)[CH]Nc1cccc(Br)c1 + [H]", "bond_dissociation_enthalpy_ev": 3.434}
{"substituent": "formyl", "molecule": "O=Cc1cccc(NCC(=O)O)c1", "product": "O=Cc1cccc(N[CH]C(=O)O)c1 + [H]", "bond_dissociation_enthalpy_ev": 3.447}
{"substituent": "trifluoromethyl", "molecule": "O=C(O)CNc1cccc(C(F)(F)F)c1", "product": "O=C(O)[CH]Nc1cccc(C(F)(F)F)c1 + [H]", "bond_dissociation_enthalpy_ev": 3.449}
{"substituent": "cyano", "molecule": "N#Cc1cccc(NCC(=O)O)c1", "product": "N#Cc1cccc(N[CH]C(=O)O)c1 + [H]", "bond_dissociation_enthalpy_ev": 3.453}
{"substituent": "methylsulfonyl", "molecule": "CS(=O)(=O)c1cccc(NCC(=O)O)c1", "product": "CS(=O)(=O)c1cccc(N[CH]C(=O)O)c1 + [H]", "bond_dissociation_enthalpy_ev": 3.471}
{"substituent": "nitro", "molecule": "O=C(O)CNc1cccc([N+](=O)[O-])c1", "product": "O=C(O)[CH]Nc1cccc([N+](=O)[O-])c1 + [H]", "bond_dissociation_enthalpy_ev": 3.472}